Deprotonation enthalpies, calculated (isolated molecules, 298.15 K, machine-learned potential, ±0.5 kcal/mol)

CN(C)C(F)CC(=O)O

| ion formed | atom | deprotonation enthalpy (kcal/mol) |
| --- | --- | --- |
| CN(C)C(F)CC(=O)[O-] | O | 340.7 |
| CN(C)C(F)[CH-]C(=O)O | C | 359.3 |

COC(=O)CC(F)OC

| ion formed | atom | deprotonation enthalpy (kcal/mol) |
| --- | --- | --- |
| COC(=O)[CH-]C(F)OC | C | 360.6 |

COC(=O)CC(F)S

| ion formed | atom | deprotonation enthalpy (kcal/mol) |
| --- | --- | --- |
| COC(=O)CC(F)[S-] | S | 339.8 |
| COC(=O)[CH-]C(F)S | C | 353.8 |

COC(F)CC(C)=O

| ion formed | atom | deprotonation enthalpy (kcal/mol) |
| --- | --- | --- |
| COC(F)[CH-]C(C)=O | C | 357.0 |
| [CH2-]C(=O)CC(F)OC | C | 362.2 |

COC(F)CCC(C)=O

| ion formed | atom | deprotonation enthalpy (kcal/mol) |
| --- | --- | --- |
| COC(F)C[CH-]C(C)=O | C | 361.3 |
| [CH2-]C(=O)CCC(F)OC | C | 361.9 |

CS(=O)(=O)C(F)CCN

| ion formed | atom | deprotonation enthalpy (kcal/mol) |
| --- | --- | --- |
| [CH2-]S(=O)(=O)C(F)CCN | C | 361.6 |
| CS(=O)(=O)[C-](F)CCN | C | 366.4 |
| CS(=O)(=O)C(F)CC[NH-] | N | 377.0 |

CS(=O)C(F)CC#N

| ion formed | atom | deprotonation enthalpy (kcal/mol) |
| --- | --- | --- |
| CS(=O)C(F)[CH-]C#N | C | 344.4 |
| [CH2-]S(=O)C(F)CC#N | C | 358.3 |
| CS(=O)[C-](F)CC#N | C | 360.0 |

CS(=O)C(F)C[N+](=O)[O-]

| ion formed | atom | deprotonation enthalpy (kcal/mol) |
| --- | --- | --- |
| CS(=O)C(F)[CH-][N+](=O)[O-] | C | 333.7 |
| CS(=O)[C-](F)C[N+](=O)[O-] | C | 356.4 |
| [CH2-]S(=O)C(F)C[N+](=O)[O-] | C | 356.9 |

CSC(F)CS(C)(=O)=O

| ion formed | atom | deprotonation enthalpy (kcal/mol) |
| --- | --- | --- |
| CSC(F)[CH-]S(C)(=O)=O | C | 350.9 |
| [CH2-]S(=O)(=O)CC(F)SC | C | 362.8 |